Geometry and vibrations of CC(=O)CNC(=S)NN, C4H9N3OS (calculated, gas phase, Å, at the energy minimum):

Frequencies (harmonic, cm-1): 18, 45, 82, 106, 119, 180, 227, 253, 305, 393, 466, 469, 516, 580, 604, 632, 676, 825, 857, 864, 931, 982, 1091, 1108, 1186, 1225, 1251, 1275, 1317, 1330, 1398, 1420, 1473, 1486, 1494, 1525, 1574, 1693, 1778, 3029, 3049, 3057, 3120, 3169, 3494, 3555, 3590, 3606
Zero-point energy: 3.932 eV
Entropy at 298.15 K (vibrations below 60 cm^-1 counted as 60): 433.3 J/(mol K)
Rotational constants (GHz): 2.086, 0.785, 0.577

18
CC(=O)CNC(=S)NN C4H9N3OS
C 1.2230 -1.3416 2.7105
C 1.1052 -0.7165 1.3494
O 2.0550 -0.5660 0.6126
C -0.2836 -0.2800 0.9400
N -0.2440 0.2887 -0.3726
C -1.3408 0.6713 -1.0304
S -2.8945 0.5368 -0.4399
N -1.1217 1.2267 -2.2577
N 0.1465 1.1416 -2.8455
H 0.8347 -0.6624 3.4690
H 0.6214 -2.2498 2.7520
H 2.2612 -1.5773 2.9183
H -0.6674 0.4336 1.6748
H -0.9615 -1.1372 0.9773
H 0.6549 0.3676 -0.8289
H -1.9461 1.3355 -2.8251
H 0.4153 2.0504 -3.1941
H 0.1425 0.4787 -3.6099